Geometry, calculated (isolated molecules, Å, at the energy minimum):

24
C8H12O3S
H -1.475 -3.286 -0.152
H -0.574 -2.433 2.013
C -1.345 -2.219 0.026
C -1.051 -1.498 -1.294
H -0.156 -1.926 -1.755
C -0.258 -1.984 1.073
C 0.452 1.722 0.190
H 1.809 4.004 -1.608
O -1.426 0.851 -1.571
C -0.793 -0.033 -1.044
S 1.247 -2.874 0.537
H 1.235 -0.160 -0.439
C -0.021 -0.493 1.284
H -1.880 -1.591 -1.991
O 1.163 2.278 -0.796
H 0.241 4.133 -0.764
H 0.783 -0.330 2.002
C 0.306 0.237 -0.021
O -0.017 2.334 1.115
C 1.240 3.707 -0.736
H -2.286 -1.842 0.433
H 1.988 -2.569 1.608
H -0.922 -0.049 1.715
H 1.740 4.021 0.177
SMILES: COC(=O)[C@H]1C[C@H](S)CCC1=O

24
C8H12O3S
H -1.369 3.965 -1.393
O -0.860 2.640 0.124
H -1.452 -0.829 -1.381
C -0.510 -0.866 -0.837
C -0.416 1.643 -0.647
H 0.244 -1.125 2.429
O 1.696 1.124 0.957
H 0.259 4.165 -0.719
C 1.034 -1.062 1.675
C -0.390 -2.183 -0.079
H 0.288 -0.794 -1.579
O -0.057 1.776 -1.788
C 0.871 0.241 0.935
C 0.911 -2.248 0.711
H -1.166 4.628 0.253
H -1.233 -2.280 0.611
S -0.587 -3.610 -1.184
C -0.776 3.936 -0.483
H 1.996 -1.054 2.183
H 0.969 -3.186 1.260
H 1.749 -2.233 0.009
H -1.245 0.330 0.812
C -0.408 0.337 0.108
H 0.452 -3.314 -1.976
SMILES: COC(=O)[C@H]1C[C@@H](S)CCC1=O